**Calculated conformers of C=C/C=C/C=N\c1ccncc1 (isolated molecules, atoms numbered as in the SMILES, hydrogens last, from a machine-learned potential, ±0.4 kJ/mol)**

{"conformer": "1", "shape": "C1-C2-C3-C4 -180°; C3-C4-C5-N6 180°; C5-N6-C7-C8 -92°", "delta_e_kj_per_mol": 0.00}
{"conformer": "2", "shape": "C1-C2-C3-C4 -25°; C3-C4-C5-N6 -179°; C5-N6-C7-C8 86°", "delta_e_kj_per_mol": 12.30}
{"conformer": "3", "shape": "C1-C2-C3-C4 180°; C3-C4-C5-N6 17°; C5-N6-C7-C8 -105°", "delta_e_kj_per_mol": 15.11}